# Bond dissociation enthalpy by substituent, computed (isolated molecules, 298.15 K, ±0.02 eV)

substituent	molecule	product	bond dissociation enthalpy (eV)
tert-butyl	CSCC(O)(O)C(C)(C)C	CS[CH]C(O)(O)C(C)(C)C + [H]	4.133
trimethylsilyl	CSCC(O)(O)[Si](C)(C)C	CS[CH]C(O)(O)[Si](C)(C)C + [H]	4.139
H	CSCC(O)O	CS[CH]C(O)O + [H]	4.158
carbamoyl	CSCC(O)(O)C(N)=O	CS[CH]C(O)(O)C(N)=O + [H]	4.190
propynyl	CC#CC(O)(O)CSC	CC#CC(O)(O)[CH]SC + [H]	4.193